Conformers of NCC(=O)C(=O)c1ccc(C(F)(F)F)cc1 (calculated, gas phase, atoms numbered as in the SMILES, hydrogens last, from a machine-learned potential, ±0.4 kJ/mol)

conformer,shape,relative energy (kJ/mol)
1,H17-N1-C2-C3 64°; N1-C2-C3-O4 1°; C2-C3-C5-O6 35°; C3-C5-C7-C8 -171°; C9-C10-C11-F12 -69°,0.00
2,H17-N1-C2-C3 61°; N1-C2-C3-O4 0°; C2-C3-C5-O6 37°; C3-C5-C7-C8 -175°; C9-C10-C11-F12 -88°,0.05
3,H17-N1-C2-C3 -154°; N1-C2-C3-O4 15°; C2-C3-C5-O6 -30°; C3-C5-C7-C8 169°; C9-C10-C11-F12 -85°,2.45
4,H17-N1-C2-C3 156°; N1-C2-C3-O4 -16°; C2-C3-C5-O6 31°; C3-C5-C7-C8 -170°; C9-C10-C11-F12 31°,2.49
5,H17-N1-C2-C3 157°; N1-C2-C3-O4 -12°; C2-C3-C5-O6 -27°; C3-C5-C7-C8 -15°; C9-C10-C11-F12 -89°,4.05